Enthalpies of homolysis, computed (gas phase, 298.15 K, from a machine-learned potential, ±0.5 kcal/mol):

c1nnc2c(n1)CNC1CCCCC21

| bond | radicals formed | enthalpy of homolysis (kcal/mol) |
| --- | --- | --- |
| C-H | [CH]1NC2CCCCC2c2nncnc21 + hydrogen atom, [H] | 74.4 |
| C-H | c1nnc2c(n1)CNC1CCCC[C]21 + hydrogen atom, [H] | 86.2 |
| C-H | c1nnc2c(n1)CN[C]1CCCCC12 + hydrogen atom, [H] | 91.8 |
| N-H | c1nnc2c(n1)C[N]C1CCCCC21 + hydrogen atom, [H] | 95.7 |
| C-H | [CH]1CCC2c3nncnc3CNC2C1 + hydrogen atom, [H] | 99.0 |
| C-H | [CH]1CCC2NCc3ncnnc3C2C1 + hydrogen atom, [H] | 99.1 |
| C-H | [CH]1CCCC2NCc3ncnnc3C12 + hydrogen atom, [H] | 99.8 |
| C-H | [CH]1CCCC2c3nncnc3CNC12 + hydrogen atom, [H] | 99.9 |
| C-H | [c]1nnc2c(n1)CNC1CCCCC21 + hydrogen atom, [H] | 110.1 |

CCC=CCc1ccccc1

| bond | radicals formed | enthalpy of homolysis (kcal/mol) |
| --- | --- | --- |
| C-C | methyl radical, [CH3] + [CH2]C=CCc1ccccc1 | 75.2 |
| C-H | CCC=C[CH]c1ccccc1 + hydrogen atom, [H] | 81.5 |
| C-H | C[CH]C=CCc1ccccc1 + hydrogen atom, [H] | 85.0 |
| C-C | [CH2]C=CCC + phenyl radical, [c]1ccccc1 | 88.1 |
| C-C | [CH]=CCC + benzyl radical, [CH2]c1ccccc1 | 89.2 |
| C-C | ethyl radical, [CH2]C + [CH]=CCc1ccccc1 | 100.7 |
| C-H | [CH2]CC=CCc1ccccc1 + hydrogen atom, [H] | 101.7 |
| C-H | CCC=[C]Cc1ccccc1 + hydrogen atom, [H] | 108.3 |
| C-H | CC[C]=CCc1ccccc1 + hydrogen atom, [H] | 108.6 |
| C-H | CCC=CCc1c[c]ccc1 + hydrogen atom, [H] | 112.4 |
| C-H | CCC=CCc1[c]cccc1 + hydrogen atom, [H] | 112.7 |
| C-H | CCC=CCc1cc[c]cc1 + hydrogen atom, [H] | 112.9 |

CSc1cscc1SC

| bond | radicals formed | enthalpy of homolysis (kcal/mol) |
| --- | --- | --- |
| C-S | methyl radical, [CH3] + CSc1cscc1[S] | 66.4 |
| C-S | C[S] + CSc1[c]csc1 | 90.3 |
| C-H | [CH2]Sc1cscc1SC + hydrogen atom, [H] | 95.6 |
| C-H | CSc1[c]scc1SC + hydrogen atom, [H] | 117.1 |

O=C(O)CN(O)C(=O)O

| bond | radicals formed | enthalpy of homolysis (kcal/mol) |
| --- | --- | --- |
| C-N | [CH2]C(=O)O + O=C(O)[N]O | 67.0 |
| N-O | O=C(O)C[N]C(=O)O + hydroxyl radical, [OH] | 68.1 |
| O-H | [O]N(CC(=O)O)C(=O)O + hydrogen atom, [H] | 76.7 |
| C-N | O=C(O)C[N]O + O=[C]O | 80.2 |
| C-H | O=C(O)[CH]N(O)C(=O)O + hydrogen atom, [H] | 84.4 |
| C-C | O=[C]O + [CH2]N(O)C(=O)O | 85.6 |
| O-H | [O]C(=O)N(O)CC(=O)O + hydrogen atom, [H] | 92.0 |
| C-O | O=[C]N(O)CC(=O)O + hydroxyl radical, [OH] | 108.4 |
| C-O | O=[C]CN(O)C(=O)O + hydroxyl radical, [OH] | 110.0 |
| O-H | [O]C(=O)CN(O)C(=O)O + hydrogen atom, [H] | 112.1 |

CCNC(=O)C(C#N)CO

| bond | radicals formed | enthalpy of homolysis (kcal/mol) |
| --- | --- | --- |
| C-C | CCNC(=O)[CH]C#N + [CH2]O | 79.8 |
| C-C | CCN[C]=O + N#C[CH]CO | 83.0 |
| C-C | methyl radical, [CH3] + [CH2]NC(=O)C(C#N)CO | 84.6 |
| C-H | CCNC(=O)[C](C#N)CO + hydrogen atom, [H] | 89.4 |
| C-H | C[CH]NC(=O)C(C#N)CO + hydrogen atom, [H] | 93.4 |
| C-O | [CH2]C(C#N)C(=O)NCC + hydroxyl radical, [OH] | 97.8 |
| C-H | CCNC(=O)C(C#N)[CH]O + hydrogen atom, [H] | 98.0 |
| C-N | ethyl radical, [CH2]C + N#CC(CO)C([NH])=O | 100.5 |
| C-H | [CH2]CNC(=O)C(C#N)CO + hydrogen atom, [H] | 102.6 |
| C-N | CC[NH] + N#CC([C]=O)CO | 103.2 |
| O-H | CCNC(=O)C(C#N)C[O] + hydrogen atom, [H] | 108.4 |
| N-H | CC[N]C(=O)C(C#N)CO + hydrogen atom, [H] | 110.4 |
| C-C | CCNC(=O)[CH]CO + [C]#N | 114.9 |

CN(C)C1CCN([N+](=O)[O-])C1

| bond | radicals formed | enthalpy of homolysis (kcal/mol) |
| --- | --- | --- |
| N-N | CN(C)C1CC[N]C1 + O=[N+][O-] | 47.2 |
| C-N | C[N]C + O=[N+]([O-])N1C[CH]CC1 | 78.6 |
| C-N | methyl radical, [CH3] + C[N]C1CCN([N+](=O)[O-])C1 | 79.2 |
| C-H | CN(C)[C]1CCN([N+](=O)[O-])C1 + hydrogen atom, [H] | 90.9 |
| C-H | CN(C)C1C[CH]N([N+](=O)[O-])C1 + hydrogen atom, [H] | 92.1 |
| C-H | CN(C)C1[CH]N([N+](=O)[O-])CC1 + hydrogen atom, [H] | 93.1 |
| C-H | [CH2]N(C)C1CCN([N+](=O)[O-])C1 + hydrogen atom, [H] | 93.7 |
| C-H | CN(C)C1[CH]CN([N+](=O)[O-])C1 + hydrogen atom, [H] | 100.2 |